Relaxed molecules: computed positions (Å); atoms in the order of the SMILES, hydrogens last

Positions:
C1 -1.441 0.706 3.438
C2 -0.202 0.880 2.602
O3 0.814 1.387 3.021
N4 -0.297 0.387 1.313
C5 0.770 0.429 0.437
C6 0.773 -0.029 -0.830
C7 -0.361 -0.654 -1.491
N8 -0.411 -1.095 -2.688
Si9 0.888 -1.051 -3.842
H10 -1.318 -0.179 4.061
H11 -2.341 0.587 2.837
H12 -1.544 1.568 4.089
H13 -1.169 -0.016 1.022
H14 1.644 0.885 0.875
H15 1.692 0.080 -1.390
H16 -1.273 -0.757 -0.893
H17 0.406 -1.659 -5.090
H18 2.060 -1.811 -3.356
H19 1.309 0.341 -4.114

Bonds of each atom but hydrogen, with their lengths:
C1: C2 1.505, H10 1.089, H11 1.089, H12 1.085
C2: C1 1.505, O3 1.210, N4 1.383
O3: C2 1.210
N4: C2 1.383, C5 1.381, H13 1.004
C5: N4 1.381, C6 1.347, H14 1.079
C6: C5 1.347, C7 1.454, H15 1.082
C7: C6 1.454, N8 1.277, H16 1.095
N8: C7 1.277, Si9 1.738
Si9: N8 1.738, H17 1.470, H18 1.479, H19 1.479

Double bonds: C2=O3, C5=C6, C7=N8

SMILES: CC(=O)N/C=C\C=N/[SiH3]


Positions:
F1 -2.458 1.338 0.015
C2 -2.008 0.854 -1.180
Cl3 -3.401 0.697 -2.272
C4 -1.335 -0.484 -0.977
C5 -0.096 -0.354 -0.131
C6 1.150 -0.183 -0.734
C7 2.297 -0.032 0.037
C8 2.209 -0.052 1.424
C9 0.971 -0.222 2.033
C10 -0.175 -0.369 1.261
H11 -1.348 1.600 -1.616
H12 -1.085 -0.883 -1.959
H13 -2.061 -1.154 -0.518
H14 1.223 -0.177 -1.814
H15 3.256 0.094 -0.445
H16 3.099 0.061 2.025
H17 0.897 -0.239 3.112
H18 -1.137 -0.498 1.738

Bonds of each atom but hydrogen, with their lengths:
F1: C2 1.366
C2: F1 1.366, Cl3 1.777, C4 1.511, H11 1.087
Cl3: C2 1.777
C4: C2 1.511, C5 1.506, H12 1.089, H13 1.089
C5: C4 1.506, C6 1.395, C10 1.394
C6: C5 1.395, C7 1.390, H14 1.082
C7: C6 1.390, C8 1.390, H15 1.081
C8: C7 1.390, C9 1.390, H16 1.080
C9: C8 1.390, C10 1.390, H17 1.082
C10: C5 1.394, C9 1.390, H18 1.081

Aromatic bonds: C5:C6, C5:C10, C6:C7, C7:C8, C8:C9, C9:C10

SMILES: F[C@H](Cl)Cc1ccccc1